Geometry (calculated, gas phase, Å, at the energy minimum)

**CC(C)c1cc(O)ccc1Oc1[nH]nnc1S, C11H13N3O2S**

30
CC(C)c1cc(O)ccc1Oc1[nH]nnc1S C11H13N3O2S
S 2.0930 1.8130 0.5587
C -0.1537 -0.0427 2.4610
H 1.1013 -1.3966 -2.2566
N 0.6173 3.8502 -0.5156
C -0.7031 2.2770 0.3004
H 2.8518 2.8292 0.1297
C -0.6720 -0.5975 -1.2916
H -0.4494 0.6877 3.2002
O 1.7670 -3.0950 2.2004
C 0.9934 -2.0403 1.8183
C -0.5546 0.1303 1.1436
H -1.0701 -2.6984 -1.6682
H 0.9580 -1.2879 3.8223
H -2.4108 3.3944 -0.2750
C 0.6249 -1.1328 2.8073
N -0.6033 4.2497 -0.7198
H -2.4563 -1.8121 -1.0335
H 0.8689 -2.5809 -0.2474
O -1.3589 1.2409 0.8525
H 1.1682 0.3418 -1.9678
H -1.9577 -1.5941 -2.7166
C -1.5970 -1.7439 -1.6992
C 0.6111 2.6374 0.1152
H 0.1542 -0.3068 -3.2658
H -1.2458 0.3274 -1.3492
C 0.5111 -0.4793 -2.2507
C 0.5760 -1.8597 0.5069
H 1.9615 -3.6375 1.4334
C -0.2125 -0.7671 0.1383
N -1.4124 3.2935 -0.2315

Rotational constants (GHz): 0.661, 0.332, 0.287

**CC(C)c1cc(O)cnn1, C7H10N2O**

20
CC(C)c1cc(O)cnn1 C7H10N2O
H -1.5384 -1.2106 -1.8383
N 2.3428 0.1170 -0.4419
H -0.0305 -2.2616 1.4511
O 1.0389 3.5092 -0.4109
H -0.9934 1.9322 0.0630
N 1.2417 -0.5835 -0.1937
H -2.2378 -2.3918 -0.7251
C 1.1010 2.1604 -0.3381
H -1.7737 -2.2406 1.7583
C -0.0435 1.4386 -0.0819
H 1.9137 3.8595 -0.5973
C 2.2837 1.4408 -0.5121
H -0.7439 -0.9545 2.3986
C -0.9034 -1.6190 1.5498
H -1.9798 -0.1773 0.3811
C 0.0785 0.0523 -0.0172
H 3.2221 1.9420 -0.7177
C -1.3649 -1.7688 -0.9185
H -0.5005 -2.4133 -1.0687
C -1.1125 -0.8308 0.2593

Rotational constants (GHz): 2.733, 0.863, 0.762

**CC(C)c1cc(Oc2c(Cl)n[nH]c2CO)cc2ccccc12, C17H17ClN2O2**

39
CC(C)c1cc(Oc2c(Cl)n[nH]c2CO)cc2ccccc12 C17H17ClN2O2
C 3.9611 -0.0617 -0.6170
O 4.1069 3.3057 2.3707
H -2.2994 2.1584 -2.5302
C 3.0069 0.8373 -0.0999
C -1.4092 -3.4619 1.7188
C 0.7334 0.3412 -0.3280
H 0.6691 -3.0071 1.8919
N 4.8054 0.7823 1.1125
H -3.5318 -3.6569 1.3663
C -0.4927 0.7518 -0.8931
H -4.2054 -0.1423 -2.9908
H -2.4712 -0.2331 -3.3176
H -2.7386 2.5816 -0.8714
H 5.5287 0.9971 1.7744
C -1.6457 0.0405 -0.6854
H 1.7645 -1.0962 0.8732
Cl 3.7855 -1.0252 -2.0087
H -3.6916 -1.6559 -0.0116
C 0.8240 -0.7780 0.4458
C -0.2864 -2.7127 1.4779
H -0.4846 1.6491 -1.4943
C -2.6466 -3.0673 1.1736
H -3.9900 2.2003 -2.0582
C 3.0997 2.3693 2.0186
H 2.8202 1.8796 2.9498
C -0.3476 -1.5430 0.6822
H 4.3093 3.8322 1.5942
C -2.9483 0.4648 -1.3304
O 1.7964 1.1716 -0.6250
H 2.2085 2.8517 1.6135
C -3.2377 -0.4010 -2.5602
H -1.3470 -4.3541 2.3256
C -2.9894 1.9394 -1.7147
H -3.2400 -1.4622 -2.3171
C -2.7327 -1.9381 0.3970
C -1.5911 -1.1432 0.1241
H -3.7445 0.3018 -0.6006
N 5.0616 -0.0863 0.1159
C 3.5906 1.3704 1.0283

Rotational constants (GHz): 0.376, 0.149, 0.141

**CC(C)c1cc(P(C)C)ccn1, C10H16NP**

28
CC(C)c1cc(P(C)C)ccn1 C10H16NP
H 2.0032 0.6740 -2.3036
H 0.8941 2.3362 2.1050
C -1.6655 -1.7260 -0.1749
H -0.0512 0.0668 -1.4216
H -1.4475 -1.7360 -1.2457
H -3.5198 -0.6224 -0.4418
C -0.1198 0.2681 -0.3615
N -1.0440 -0.3905 1.7481
H -0.5198 0.7572 3.3697
H -3.4006 -1.5041 1.0826
C -0.3906 0.6345 2.3015
C 0.4094 1.5161 1.5911
H 0.7382 1.7940 -2.8623
C 1.7003 1.7203 -2.3574
P 1.6131 2.5145 -0.7076
H 3.3277 2.2652 1.0016
H -1.7380 -3.8808 -0.0093
C -3.1688 -1.5453 0.0192
C -1.1964 -3.0450 0.4336
H -0.1305 -3.2002 0.2680
H 4.0317 2.5518 -0.5888
C -0.9124 -0.5660 0.4294
C 0.5697 1.3316 0.2157
H 3.4221 0.9340 -0.1686
H 2.4298 2.2681 -2.9529
H -1.3776 -3.0416 1.5073
H -3.7125 -2.3795 -0.4239
C 3.2560 2.0051 -0.0530

Rotational constants (GHz): 1.543, 0.447, 0.395

**CC(C)c1cc(S(=O)(=O)NC2CCC2)ccc1F, C13H18FNO2S**

36
CC(C)c1cc(S(=O)(=O)NC2CCC2)ccc1F C13H18FNO2S
C 2.7721 0.8359 -0.2399
C 2.7289 1.0080 -1.7584
C -2.6888 0.6213 0.2697
H -0.6376 -3.0195 1.4653
C 1.8265 -0.2471 0.2235
H 0.5783 1.0774 1.3623
C -2.0805 0.2127 -1.0931
H 3.0896 0.1129 -2.2620
F 2.9955 -1.9449 -0.9237
H 1.3047 -3.6074 -0.0153
S -1.5546 -0.4767 2.4225
H -4.5549 1.8346 -0.1092
H -3.6013 0.7476 -2.6831
H -3.1697 -1.2314 1.1164
H 3.3610 1.8435 -2.0583
N -2.7881 -0.3272 1.3611
C 1.9692 -1.5858 -0.1322
C 0.7387 0.0570 1.0410
H -2.2722 -0.8439 -1.2877
H -2.7968 2.1181 -1.8977
H 4.8308 1.4471 -0.0268
H 1.7141 1.2085 -2.1017
H -1.0302 0.4259 -1.2774
H -4.6485 0.1058 -0.5084
H 2.4097 1.7623 0.2119
C -3.9922 0.9756 -0.4640
O -1.2982 0.8234 2.9480
H 4.6235 -0.2964 -0.1879
C 1.1133 -2.5893 0.2896
H -2.2125 1.5189 0.6610
O -1.8972 -1.5834 3.2540
C -0.1439 -0.9297 1.4658
C -3.1559 1.1003 -1.7577
C 4.1999 0.6039 0.2530
C 0.0387 -2.2591 1.1020
H 4.2287 0.5011 1.3370

Rotational constants (GHz): 0.547, 0.260, 0.220